## Bond lengths and angles (computed, gas phase, atoms numbered as in the SMILES, hydrogens last)

### C#C[C@@H](OC)[C@H](C)c1cc([C@@H](C)CS(C)(=O)=O)c(CCO)nn1

| bond | length (Å) |
| --- | --- |
| C1#C2 | 1.206 |
| C2-C3 | 1.473 |
| C3-O4 | 1.410 |
| O4-C5 | 1.414 |
| C3-C6 | 1.539 |
| C6-C7 | 1.524 |
| C6-C8 | 1.505 |
| C8:C9 | 1.396 |
| C9:C10 | 1.380 |
| C10-C11 | 1.514 |
| C11-C12 | 1.532 |
| C11-C13 | 1.529 |
| C13-S14 | 1.785 |
| S14-C15 | 1.767 |
| S14=O16 | 1.434 |
| S14=O17 | 1.438 |
| C10:C18 | 1.411 |
| C18-C19 | 1.510 |
| C19-C20 | 1.526 |
| C20-O21 | 1.408 |
| C18:N22 | 1.335 |
| N22:N23 | 1.328 |
| N23:C8 | 1.330 |

| angle | value (degrees) |
| --- | --- |
| C1-C2-C3 | 176.4 |
| C2-C3-O4 | 110.9 |
| C2-C3-C6 | 112.8 |
| O4-C3-C6 | 107.1 |
| C3-O4-C5 | 112.9 |
| C3-C6-C7 | 111.0 |
| C3-C6-C8 | 110.6 |
| C7-C6-C8 | 113.2 |
| C6-C8-C9 | 122.6 |
| C6-C8-N23 | 115.9 |
| C9-C8-N23 | 121.4 |
| C8-C9-C10 | 119.8 |
| C9-C10-C11 | 118.2 |
| C9-C10-C18 | 115.9 |

### CC(=O)O[C@@H]1CCC[C@@H](C(N)=O)N1

| bond | length (Å) |
| --- | --- |
| C1-C2 | 1.499 |
| C2=O3 | 1.208 |
| C2-O4 | 1.342 |
| O4-C5 | 1.468 |
| C5-C6 | 1.513 |
| C6-C7 | 1.524 |
| C7-C8 | 1.522 |
| C8-C9 | 1.528 |
| C9-C10 | 1.521 |
| C10-N11 | 1.354 |
| C10=O12 | 1.216 |
| C9-N13 | 1.462 |
| N13-C5 | 1.430 |

| angle | value (degrees) |
| --- | --- |
| C1-C2-O3 | 125.0 |
| C1-C2-O4 | 111.5 |
| O3-C2-O4 | 123.5 |
| C2-O4-C5 | 115.2 |
| O4-C5-C6 | 105.2 |
| O4-C5-N13 | 112.8 |
| C6-C5-N13 | 111.8 |
| C5-C6-C7 | 111.0 |
| C6-C7-C8 | 110.1 |
| C7-C8-C9 | 110.7 |
| C8-C9-C10 | 108.4 |
| C8-C9-N13 | 109.7 |
| C10-C9-N13 | 111.5 |
| C9-C10-N11 | 115.3 |

### CC(=O)O[C@@H]1CCC[C@H](C(N)=O)N1

| bond | length (Å) |
| --- | --- |
| C1-C2 | 1.498 |
| C2=O3 | 1.206 |
| C2-O4 | 1.345 |
| O4-C5 | 1.435 |
| C5-C6 | 1.510 |
| C6-C7 | 1.522 |
| C7-C8 | 1.521 |
| C8-C9 | 1.526 |
| C9-C10 | 1.521 |
| C10-N11 | 1.353 |
| C10=O12 | 1.216 |
| C9-N13 | 1.466 |
| N13-C5 | 1.450 |

| angle | value (degrees) |
| --- | --- |
| C1-C2-O3 | 125.4 |
| C1-C2-O4 | 111.1 |
| O3-C2-O4 | 123.5 |
| C2-O4-C5 | 115.8 |
| O4-C5-C6 | 106.6 |
| O4-C5-N13 | 109.0 |
| C6-C5-N13 | 111.4 |
| C5-C6-C7 | 110.2 |
| C6-C7-C8 | 109.7 |
| C7-C8-C9 | 110.3 |
| C8-C9-C10 | 108.5 |
| C8-C9-N13 | 110.5 |
| C10-C9-N13 | 111.2 |
| C9-C10-N11 | 115.1 |